## Calculated enthalpies of isomers (isolated molecules, 298.15 K)

### C13H18N6O (±1.3 kJ/mol)

| isomer | relative enthalpy (kJ/mol) |
| --- | --- |
| O/N=C(/N=N/C1CCCCC1)N1CCc2cncnc21 | 0 |
| O/N=C(\N=N\C1CCCCC1)N1CCc2cncnc21 | 7 |
| O/N=C(\N=N/C1CCCCC1)N1CCc2cncnc21 | 23 |

### C12H15F4N3O4S (±1.4 kJ/mol)

| isomer | relative enthalpy (kJ/mol) |
| --- | --- |
| C#C[C@@H]1C[C@@](C(=O)NC)(S(N)(=O)=O)[C@](F)(CN)[C@@]1(C=O)C(F)(F)F | 0 |
| C#C[C@@H]1C[C@@](C(=O)NC)(S(N)(=O)=O)[C@@](F)(CN)[C@@]1(C=O)C(F)(F)F | 10 |
| C#C[C@@H]1C[C@@](C(=O)NC)(S(N)(=O)=O)[C@](F)(CN)[C@]1(C=O)C(F)(F)F | 17 |
| C#C[C@@H]1C[C@](C(=O)NC)(S(N)(=O)=O)[C@@](F)(CN)[C@@]1(C=O)C(F)(F)F | 17 |

### C12H16N2O3 (±1.1 kJ/mol)

| isomer | relative enthalpy (kJ/mol) |
| --- | --- |
| CN(/C=C/c1ccc([N+](=O)[O-])cc1)CCCO | 0 |
| CN(/C=C\c1ccc([N+](=O)[O-])cc1)CCCO | 25 |

### C9H13NO2 (±0.9 kJ/mol)

| isomer | relative enthalpy (kJ/mol) |
| --- | --- |
| C#CCCN(C)/C=C/C(=O)OC | 0 |
| C#CCCN(C)/C=C\C(=O)OC | 22 |

### C5H7F3Si (±0.8 kJ/mol)

| isomer | relative enthalpy (kJ/mol) |
| --- | --- |
| C=C(/C=C/[SiH3])C(F)(F)F | 0 |
| C=C(/C=C\[SiH3])C(F)(F)F | 11 |

### C4H6BF3O3 (±0.9 kJ/mol)

| isomer | relative enthalpy (kJ/mol) |
| --- | --- |
| OB(O)/C=C(\O)CC(F)(F)F | 0 |
| OB(O)/C=C(/O)CC(F)(F)F | 18 |

### C10H12O4S2 (±3 kJ/mol)

| isomer | relative enthalpy (kJ/mol) |
| --- | --- |
| CSCOC(=O)c1cccc(S(C)(=O)=O)c1 | 0 |
| CSc1cccc(C(=O)OCS(C)(=O)=O)c1 | 0 |
| CS(=O)(=O)/C=C/c1cccc(S(C)(=O)=O)c1 | 91 |
| CS(=O)(=O)COC(=S)COc1ccccc1 | 115 |

### C6H8F3NO4 (±3 kJ/mol)

| isomer | relative enthalpy (kJ/mol) |
| --- | --- |
| CC(=O)OCNC(=O)COC(F)(F)F | 0 |
| COC(=O)COC(=O)NCC(F)(F)F | 3 |
| CC(=O)NCC(=O)[C@@H](O)OC(F)(F)F | 34 |
| COC(=O)COC(=O)[C@@H](N)C(F)(F)F | 49 |